**Proton affinities, calculated (gas phase, 298.15 K, from a machine-learned potential, ±0.5 kcal/mol)**

O=C(O)[SiH2]OCBr

ion formed,atom,proton affinity (kcal/mol)
OC(=[OH+])[SiH2]OCBr,O,196.2
O=C(O)[SiH2][OH+]CBr,O,183.9

CN(C)c1ccncc1C1CC1

ion formed,atom,proton affinity (kcal/mol)
CN(C)c1cc[nH+]cc1C1CC1,N,240.5
C[NH+](C)c1ccncc1C1CC1,N,224.3

CC(=O)OC1CCCC1S

ion formed,atom,proton affinity (kcal/mol)
CC(=[OH+])OC1CCCC1S,O,201.4
CC(=O)[OH+]C1CCCC1S,O,183.9

COC(=O)CNCC#N

ion formed,atom,proton affinity (kcal/mol)
COC(=O)C[NH2+]CC#N,N,208.9
COC(=[OH+])CNCC#N,O,203.0
COC(=O)CNCC#[NH+],N,195.8
C[OH+]C(=O)CNCC#N,O,182.3

O=c1cc(-c2ccncc2)cc[nH]1

ion formed,atom,proton affinity (kcal/mol)
O=c1cc(-c2cc[nH+]cc2)cc[nH]1,N,223.2

O=C1CC(Br)CCN1S

ion formed,atom,proton affinity (kcal/mol)
[OH+]=C1CC(Br)CCN1S,O,214.8

OCCC1CNCN1

ion formed,atom,proton affinity (kcal/mol)
OCCC1CNC[NH2+]1,N,232.0
OCCC1C[NH2+]CN1,N,230.7

COc1cccc(O)c1

ion formed,atom,proton affinity (kcal/mol)
C[OH+]c1cccc(O)c1,O,187.8
COc1cccc([OH2+])c1,O,180.2